Proton affinities of C=CCC(=O)NCC1CC1 (calculated, isolated molecules, 298.15 K, ±0.5 kcal/mol):

{"ion_formed": "C=CCC(=[OH+])NCC1CC1", "atom": "O", "proton_affinity_kcal_per_mol": 220.4}